## Isomers, computed (isolated molecules, 298.15 K)

### C4H5F3N2O (±0.009 eV)

| isomer | relative enthalpy (eV) |
| --- | --- |
| N/N=C\C=C\OC(F)(F)F | 0.102 |
| N/N=C\C=C/OC(F)(F)F | 0.098 |
| N/N=C/C=C/OC(F)(F)F | 0.022 |
| N/N=C/C=C\OC(F)(F)F | 0.000 |

### C8H12O4 (±0.01 eV)

| isomer | relative enthalpy (eV) |
| --- | --- |
| C=C[C@H](CO)OC/C=C/C(=O)O | 0.000 |
| C=C[C@H](CO)OC/C=C\C(=O)O | 0.021 |

### C11H14O5S (±0.03 eV)

| isomer | relative enthalpy (eV) |
| --- | --- |
| CS(=O)(=O)COC(=O)OCCc1ccccc1 | 0.096 |
| CS(=O)(=O)COC(=O)[C@H](O)Cc1ccccc1 | 0.246 |
| COc1ccc([C@H](O)C(=O)CS(C)(=O)=O)cc1 | 0.832 |
| CC(=O)O[C@H](CS(C)(=O)=O)Oc1ccccc1 | 0.121 |
| CS(=O)(=O)OCC(=O)OCCc1ccccc1 | 0.000 |
| Cc1ccc(COC(=O)OCS(C)(=O)=O)cc1 | 0.113 |
| CS(=O)(=O)[C@H](O)C(=O)OCCc1ccccc1 | 0.221 |
| COc1ccc(COC(=O)OC[S@](C)=O)cc1 | 1.139 |

### C15H14OS (±0.012 eV)

| isomer | relative enthalpy (eV) |
| --- | --- |
| Cc1ccc(/C=C\C(=O)Cc2cccs2)cc1 | 0.180 |
| Cc1ccc(/C=C/C(=O)Cc2cccs2)cc1 | 0.000 |